## Conformers of OC(O)CC#C[C@H]1COC[C@@H]1Cl, computed (gas phase, atoms numbered as in the SMILES, hydrogens last, machine-learned potential, ±0.4 kJ/mol)

conformer: shape | energy above the lowest (kJ/mol)
1: H13-O1-C2-O3 -68°; O1-C2-O3-H15 -51°; O1-C2-C4-C5 -53° | 0.0
2: H13-O1-C2-O3 68°; O1-C2-O3-H15 50°; O1-C2-C4-C5 52° | 0.9
3: H13-O1-C2-O3 52°; O1-C2-O3-H15 69°; O1-C2-C4-C5 -70° | 1.5
4: H13-O1-C2-O3 52°; O1-C2-O3-H15 69°; O1-C2-C4-C5 -70° | 3.9